# Conformers of CS(=O)(=O)c1cnnc(CCc2cn[nH]n2)n1 (computed, gas phase, atoms numbered as in the SMILES, hydrogens last, ±0.4 kJ/mol)

conformer: shape | ΔE (kJ/mol)
- 1: C1-S2-C5-C6 -159°; N8-C9-C10-C11 -94°; C9-C10-C11-C12 -55°; C10-C11-C12-C13 -81° | 0.00
- 2: C1-S2-C5-C6 136°; N8-C9-C10-C11 -81°; C9-C10-C11-C12 -58°; C10-C11-C12-C13 96° | 3.82
- 3: C1-S2-C5-C6 -137°; N8-C9-C10-C11 120°; C9-C10-C11-C12 -58°; C10-C11-C12-C13 -91° | 5.85
- 4: C1-S2-C5-C6 -143°; N8-C9-C10-C11 36°; C9-C10-C11-C12 60°; C10-C11-C12-C13 -95° | 8.55